Computed proton affinities (isolated molecules, 298.15 K, ±2 kJ/mol):

C=CC(OC=C[SiH3])c1ccc(N)cc1

| ion formed | atom | proton affinity (kJ/mol) |
| --- | --- | --- |
| C=CC(OC=C[SiH3])c1ccc([NH3+])cc1 | N | 879.8 |

O=S(=O)(NCS)c1cccc(C(F)(F)F)c1

| ion formed | atom | proton affinity (kJ/mol) |
| --- | --- | --- |
| O=S(=[OH+])(NCS)c1cccc(C(F)(F)F)c1 | O | 799.9 |
| O=S(=O)(NC[SH2+])c1cccc(C(F)(F)F)c1 | S | 796.9 |

C#CCc1cc(CC(=O)O)n[nH]1

| ion formed | atom | proton affinity (kJ/mol) |
| --- | --- | --- |
| C#CCc1cc(CC(=O)O)[nH+][nH]1 | N | 947.9 |

C1=CC(c2ccccc2)CO1

| ion formed | atom | proton affinity (kJ/mol) |
| --- | --- | --- |
| C1=CC(c2ccccc2)C[OH+]1 | O | 791.6 |